Proton affinities (computed, isolated molecules, 298.15 K, machine-learned potential, ±2 kJ/mol)

**NC(=O)c1ccc(O)cn1**

ion formed: atom | proton affinity (kJ/mol)
NC(=O)c1ccc(O)c[nH+]1: N | 921
NC(=[OH+])c1ccc(O)cn1: O | 905
NC(=O)c1ccc([OH2+])cn1: O | 699

**NC(=O)c1ccc(O)nc1**

NC(=O)c1ccc(O)[nH+]c1: N | 900
NC(=[OH+])c1ccc(O)nc1: O | 878
NC(=O)c1ccc([OH2+])nc1: O | 720

**NC(=O)c1ccc([N+](=O)[O-])nc1**

NC(=O)c1ccc([N+](=O)[O-])[nH+]c1: N | 866
NC(=[OH+])c1ccc([N+](=O)[O-])nc1: O | 825